# Bond strengths (computed, gas phase, 298.15 K, ±0.5 kcal/mol)

## C=CCCOP(=O)(O)O

bond,radicals formed,bond dissociation enthalpy (kcal/mol)
C-C,[CH2]C=C (allyl radical) + [CH2]OP(=O)(O)O,76.1
C-H,C=C[CH]COP(=O)(O)O + [H] (hydrogen atom),86.9
C-O,[CH2]CC=C + [O]P(=O)(O)O,93.7
C-H,C=CC[CH]OP(=O)(O)O + [H] (hydrogen atom),99.1
C-C,[CH]=C (vinyl radical) + [CH2]COP(=O)(O)O,101.4
C-H,C=[C]CCOP(=O)(O)O + [H] (hydrogen atom),108.3
C-H,[CH]=CCCOP(=O)(O)O + [H] (hydrogen atom),111.1
O-P,C=CCC[O] + O=[P](O)O,113.0
O-H,C=CCCOP([O])(=O)O + [H] (hydrogen atom),114.9
O-P,C=CCCO[P](=O)O + [OH] (hydroxyl radical),123.5

## CC#CCOP(=O)(O)O

bond,radicals formed,bond dissociation enthalpy (kcal/mol)
C-O,[CH2]C#CC + [O]P(=O)(O)O,78.9
C-H,CC#C[CH]OP(=O)(O)O + [H] (hydrogen atom),89.3
C-H,[CH2]C#CCOP(=O)(O)O + [H] (hydrogen atom),91.8
O-P,CC#CC[O] + O=[P](O)O,112.9
O-H,CC#CCOP([O])(=O)O + [H] (hydrogen atom),115.2
C-C,[C]#CC + [CH2]OP(=O)(O)O,122.3
O-P,CC#CCO[P](=O)O + [OH] (hydroxyl radical),123.6
C-C,[CH3] (methyl radical) + [C]#CCOP(=O)(O)O,127.2

## CC(=O)COP(=O)(O)O

bond,radicals formed,bond dissociation enthalpy (kcal/mol)
C-C,C[C]=O (acetyl radical) + [CH2]OP(=O)(O)O,86.3
C-C,[CH3] (methyl radical) + O=[C]COP(=O)(O)O,88.4
C-H,CC(=O)[CH]OP(=O)(O)O + [H] (hydrogen atom),89.3
C-O,[CH2]C(C)=O + [O]P(=O)(O)O,89.5
C-H,[CH2]C(=O)COP(=O)(O)O + [H] (hydrogen atom),96.7
O-P,CC(=O)C[O] + O=[P](O)O,115.5
O-H,CC(=O)COP([O])(=O)O + [H] (hydrogen atom),117.1
O-P,CC(=O)CO[P](=O)O + [OH] (hydroxyl radical),125.6

## CC(C)COP(=O)(O)O

bond,radicals formed,bond dissociation enthalpy (kcal/mol)
C-C,[CH3] (methyl radical) + C[CH]COP(=O)(O)O,89.7
C-C,C[CH]C (isopropyl radical) + [CH2]OP(=O)(O)O,89.8
C-O,[CH2]C(C)C + [O]P(=O)(O)O,94.3
C-H,C[C](C)COP(=O)(O)O + [H] (hydrogen atom),97.6
C-H,CC(C)[CH]OP(=O)(O)O + [H] (hydrogen atom),99.1
C-H,[CH2]C(C)COP(=O)(O)O + [H] (hydrogen atom),102.5
O-P,CC(C)C[O] + O=[P](O)O,113.1
O-H,CC(C)COP([O])(=O)O + [H] (hydrogen atom),114.1
O-P,CC(C)CO[P](=O)O + [OH] (hydroxyl radical),123.4

## CN(C)COP(=O)(O)O

bond,radicals formed,bond dissociation enthalpy (kcal/mol)
C-N,[CH3] (methyl radical) + C[N]COP(=O)(O)O,81.5
C-N,C[N]C + [CH2]OP(=O)(O)O,86.9
C-O,[CH2]N(C)C + [O]P(=O)(O)O,91.5
C-H,[CH2]N(C)COP(=O)(O)O + [H] (hydrogen atom),95.7
C-H,CN(C)[CH]OP(=O)(O)O + [H] (hydrogen atom),97.1
O-H,CN(C)COP([O])(=O)O + [H] (hydrogen atom),114.5
O-P,CN(C)C[O] + O=[P](O)O,114.8
O-P,CN(C)CO[P](=O)O + [OH] (hydroxyl radical),123.9

## COCOP(=O)(O)O

bond,radicals formed,bond dissociation enthalpy (kcal/mol)
C-O,[CH3] (methyl radical) + [O]COP(=O)(O)O,83.4
C-O,C[O] (methoxy radical) + [CH2]OP(=O)(O)O,91.4
C-O,[CH2]OC + [O]P(=O)(O)O,95.0
C-H,CO[CH]OP(=O)(O)O + [H] (hydrogen atom),98.6
C-H,[CH2]OCOP(=O)(O)O + [H] (hydrogen atom),99.0
O-P,COC[O] + O=[P](O)O,111.0
O-H,COCOP([O])(=O)O + [H] (hydrogen atom),115.5
O-P,COCO[P](=O)O + [OH] (hydroxyl radical),123.9

## COP(=O)(O)O (methyl phosphate)

bond,radicals formed,bond dissociation enthalpy (kcal/mol)
C-O,[CH3] (methyl radical) + [O]P(=O)(O)O,91.2
C-H,[CH2]OP(=O)(O)O + [H] (hydrogen atom),100.1
O-P,C[O] (methoxy radical) + O=[P](O)O,112.7
O-H,COP([O])(=O)O + [H] (hydrogen atom),114.3
O-P,CO[P](=O)O + [OH] (hydroxyl radical),123.5

## N#CCCOP(=O)(O)O

bond,radicals formed,bond dissociation enthalpy (kcal/mol)
C-C,[CH2]C#N + [CH2]OP(=O)(O)O,84.4
C-H,N#C[CH]COP(=O)(O)O + [H] (hydrogen atom),94.1
C-O,[CH2]CC#N + [O]P(=O)(O)O,94.6
C-H,N#CC[CH]OP(=O)(O)O + [H] (hydrogen atom),99.8
O-P,N#CCC[O] + O=[P](O)O,114.0
O-H,N#CCCOP([O])(=O)O + [H] (hydrogen atom),117.4
C-C,[C]#N + [CH2]COP(=O)(O)O,121.9
O-P,N#CCCO[P](=O)O + [OH] (hydroxyl radical),125.1